Computed effects of one substituent (gas phase, 298.15 K, machine-learned potential, ±0.02 eV)

Bond dissociation enthalpy:

substituent: molecule, product, bond dissociation enthalpy (eV)
- methoxy: COCOC(=O)CN, COCO[C]=O + [CH2]N, 3.688
- amino: NCOC(=O)CN, NCO[C]=O + [CH2]N, 3.700
- acetamido: CC(=O)NCOC(=O)CN, CC(=O)NCO[C]=O + [CH2]N, 3.742
- ethyl: CCCOC(=O)CN, CCCO[C]=O + [CH2]N, 3.746
- aminomethyl: NCCOC(=O)CN, NCCO[C]=O + [CH2]N, 3.749
- methylthio: CSCOC(=O)CN, CSCO[C]=O + [CH2]N, 3.750
- phenyl: NCC(=O)OCc1ccccc1, [CH2]N + O=[C]OCc1ccccc1, 3.753
- vinyl: C=CCOC(=O)CN, C=CCO[C]=O + [CH2]N, 3.753
- H: COC(=O)CN, CO[C]=O + [CH2]N, 3.766
- acetoxy: CC(=O)OCOC(=O)CN, CC(=O)OCO[C]=O + [CH2]N, 3.772
- carbamoyl: NCC(=O)OCC(N)=O, [CH2]N + NC(=O)CO[C]=O, 3.785
- mercapto: NCC(=O)OCS, [CH2]N + O=[C]OCS, 3.796
- hydroxy: NCC(=O)OCO, [CH2]N + O=[C]OCO, 3.801
- bromo: NCC(=O)OCBr, [CH2]N + O=[C]OCBr, 3.814
- methylsulfonyl: CS(=O)(=O)COC(=O)CN, CS(=O)(=O)CO[C]=O + [CH2]N, 3.821
- methoxycarbonyl: COC(=O)COC(=O)CN, COC(=O)CO[C]=O + [CH2]N, 3.839
- carboxy: NCC(=O)OCC(=O)O, [CH2]N + O=[C]OCC(=O)O, 3.845
- formyl: NCC(=O)OCC=O, [CH2]N + O=[C]OCC=O, 3.846
- cyano: N#CCOC(=O)CN, N#CCO[C]=O + [CH2]N, 3.850
- nitro: NCC(=O)OC[N+](=O)[O-], [CH2]N + O=[C]OC[N+](=O)[O-], 3.925

- H: Cc1cccc(N)c1, Cc1[c]c(N)ccc1 + [H], 4.902
- allyl: C=CCCc1cccc(N)c1, C=CCCc1[c]c(N)ccc1 + [H], 4.903
- methoxymethyl: COCCc1cccc(N)c1, COCCc1[c]c(N)ccc1 + [H], 4.908
- hydroxymethyl: Nc1cccc(CCO)c1, Nc1[c]c(CCO)ccc1 + [H], 4.910
- fluoromethyl: Nc1cccc(CCF)c1, Nc1[c]c(CCF)ccc1 + [H], 4.912
- carboxymethyl: Nc1cccc(CCC(=O)O)c1, Nc1[c]c(CCC(=O)O)ccc1 + [H], 4.912
- benzyl: Nc1cccc(CCc2ccccc2)c1, Nc1[c]c(CCc2ccccc2)ccc1 + [H], 4.918
- formyl: Nc1cccc(CC=O)c1, Nc1[c]c(CC=O)ccc1 + [H], 4.919
- nitro: Nc1cccc(C[N+](=O)[O-])c1, Nc1[c]c(C[N+](=O)[O-])ccc1 + [H], 4.950

Deprotonation enthalpy:

substituent: molecule, product, deprotonation enthalpy (eV)
- nitro: CN(C)c1cccc2cc([N+](=O)[O-])[nH]c12, CN(C)c1cccc2cc([N+](=O)[O-])[n-]c12, 14.415
- methylsulfonyl: CN(C)c1cccc2cc(S(C)(=O)=O)[nH]c12, CN(C)c1cccc2cc(S(C)(=O)=O)[n-]c12, 14.447
- trifluoromethyl: CN(C)c1cccc2cc(C(F)(F)F)[nH]c12, CN(C)c1cccc2cc(C(F)(F)F)[n-]c12, 14.612
- acetoxy: CC(=O)Oc1cc2cccc(N(C)C)c2[nH]1, CC(=O)Oc1cc2cccc(N(C)C)c2[n-]1, 14.664
- chloro: CN(C)c1cccc2cc(Cl)[nH]c12, CN(C)c1cccc2cc(Cl)[n-]c12, 14.696
- fluoro: CN(C)c1cccc2cc(F)[nH]c12, CN(C)c1cccc2cc(F)[n-]c12, 14.702
- carbamoyl: CN(C)c1cccc2cc(C(N)=O)[nH]c12, CN(C)c1cccc2cc(C(N)=O)[n-]c12, 14.739
- formyl: CN(C)c1cccc2cc(C=O)[nH]c12, CN(C)c1cccc2cc(C=O)[n-]c12, 14.793
- acetamido: CC(=O)Nc1cc2cccc(N(C)C)c2[nH]1, CC(=O)Nc1cc2cccc(N(C)C)c2[n-]1, 14.804
- acetyl: CC(=O)c1cc2cccc(N(C)C)c2[nH]1, CC(=O)c1cc2cccc(N(C)C)c2[n-]1, 14.814
- hydroxymethyl: CN(C)c1cccc2cc(CO)[nH]c12, CN(C)c1cccc2cc(CO)[n-]c12, 14.851
- phenyl: CN(C)c1cccc2cc(-c3ccccc3)[nH]c12, CN(C)c1cccc2cc(-c3ccccc3)[n-]c12, 14.875
- mercapto: CN(C)c1cccc2cc(S)[nH]c12, CN(C)c1cccc2cc(S)[n-]c12, 14.882
- methylthio: CSc1cc2cccc(N(C)C)c2[nH]1, CSc1cc2cccc(N(C)C)c2[n-]1, 14.903
- methoxycarbonyl: COC(=O)c1cc2cccc(N(C)C)c2[nH]1, COC(=O)c1cc2cccc(N(C)C)c2[n-]1, 14.914
- vinyl: C=Cc1cc2cccc(N(C)C)c2[nH]1, C=Cc1cc2cccc(N(C)C)c2[n-]1, 15.019
- aminomethyl: CN(C)c1cccc2cc(CN)[nH]c12, CN(C)c1cccc2cc(CN)[n-]c12, 15.053
- tert-butyl: CN(C)c1cccc2cc(C(C)(C)C)[nH]c12, CN(C)c1cccc2cc(C(C)(C)C)[n-]c12, 15.067
- isopropyl: CC(C)c1cc2cccc(N(C)C)c2[nH]1, CC(C)c1cc2cccc(N(C)C)c2[n-]1, 15.091
- H: CN(C)c1cccc2cc[nH]c12, CN(C)c1cccc2cc[n-]c12, 15.155